**Tautomeric equilibria (calculated, gas phase, 298.15 K, machine-learned potential, ±0.02 eV)**

tautomer A,tautomer B,ΔH (A to B) (eV),ΔG (A to B) (eV),B at equilibrium (%)
C#CC=C(O)OC[N+](=O)[O-],C#CCC(=O)OC[N+](=O)[O-],-0.760,-0.772,>99
C#CC=C(O)OC=[N+]([O-])O,C#CCC(=O)OC[N+](=O)[O-],-1.465,-1.479,>99
C#CCC(=O)OC=[N+]([O-])O,C#CCC(=O)OC[N+](=O)[O-],-0.725,-0.699,>99